One bond to hydrogen stretched or pressed: calculated positions (Å) and forces (eV/Å, ±0.009); atoms in the order of the SMILES, hydrogens last

molecule,bond,relaxed length (Å),length (Å),"force on H, away from its neighbour (eV/Å)",energy above the relaxed shape (eV)
NC[C@@H](CC=O)OC(F)(F)F,C3–H16,1.09,1.20,-2.65,0.16
N#CC[C@@H](O)[C@@H](O)CC=O,C8–H17,1.09,1.00,3.63,0.15

## NC[C@@H](CC=O)OC(F)(F)F

atom,x (Å),y (Å),z (Å),Fx (eV/Å),Fy (eV/Å),Fz (eV/Å)
N1,-0.89,-1.76,1.09,0.01,-0.01,-0.01
C2,-1.26,-0.42,0.67,0.08,0.07,0.08
C3,-0.08,0.27,0.01,1.56,0.66,1.60
C4,0.58,-0.61,-1.03,0.08,0.12,0.07
C5,1.48,-1.64,-0.39,0.02,-0.02,0.03
O6,2.17,-1.40,0.58,0.01,-0.03,-0.01
O7,-0.63,1.45,-0.62,0.07,-0.07,0.08
C8,0.07,2.58,-0.43,0.02,0.03,0.01
F9,0.13,2.93,0.86,-0.01,0.02,-0.01
F10,-0.52,3.55,-1.10,-0.01,0.00,-0.01
F11,1.33,2.48,-0.86,0.01,0.00,-0.01
H12,-1.70,-2.28,1.40,-0.02,-0.01,0.00
H13,-0.24,-1.73,1.86,0.00,0.01,0.00
H14,-1.64,0.22,1.47,-0.01,0.00,-0.01
H15,-2.05,-0.50,-0.08,0.00,0.00,-0.03
H16,0.73,0.59,0.83,-1.78,-0.75,-1.81
H17,-0.16,-1.10,-1.66,-0.03,-0.01,0.00
H18,1.21,0.01,-1.67,-0.02,-0.02,0.01
H19,1.52,-2.62,-0.87,0.00,0.00,0.00

## N#CC[C@@H](O)[C@@H](O)CC=O

atom,x (Å),y (Å),z (Å),Fx (eV/Å),Fy (eV/Å),Fz (eV/Å)
N1,3.71,-1.01,-1.90,0.01,-0.01,-0.01
C2,3.04,-0.54,-1.09,-0.02,0.01,0.01
C3,2.10,0.00,-0.11,-0.01,-0.01,-0.01
C4,0.66,-0.27,-0.58,0.00,0.01,0.00
O5,0.42,-1.65,-0.75,-0.01,0.00,0.00
C6,-0.33,0.22,0.46,0.03,-0.05,0.09
O7,-0.07,1.60,0.64,0.02,-0.01,-0.05
C8,-1.76,-0.01,0.00,0.57,-1.61,2.92
C9,-2.77,0.47,1.00,0.02,-0.03,0.10
O10,-2.49,1.10,2.00,-0.02,-0.01,-0.02
H11,2.26,-0.49,0.85,0.00,0.00,0.01
H12,2.25,1.07,0.01,0.00,0.01,0.00
H13,0.49,0.28,-1.51,0.00,0.00,-0.01
H14,1.02,-1.99,-1.42,0.01,0.00,0.00
H15,-0.16,-0.33,1.38,0.02,0.01,0.00
H16,-0.66,1.89,1.35,-0.03,0.01,0.04
H17,-1.94,0.46,-0.86,-0.61,1.72,-3.14
H18,-1.94,-1.07,-0.18,0.01,-0.04,0.07
H19,-3.82,0.24,0.78,-0.01,0.01,0.00